Tautomers, computed (gas phase, 298.15 K, from a machine-learned potential, ±1.9 kJ/mol)

| tautomer A | tautomer B | ΔH (A to B) (kJ/mol) | ΔG (A to B) (kJ/mol) | B at equilibrium (%) |
| --- | --- | --- | --- | --- |
| CC(=C(O)O)C1CC1 | CC(C(=O)O)C1CC1 | -97 | -96 | >99 |
| C=C(O)Oc1ccnc(C#N)n1 | CC(=O)Oc1ccnc(C#N)n1 | -86 | -90 | >99 |
| COC(=O)c1ccn[nH]1 | COC(=O)c1cc[nH]n1 | 10 | 9 | 2 |
| COC(=O)C1C=CN=N1 | COC(=O)c1cc[nH]n1 | -128 | -126 | >99 |
| COC(O)=C1C=CN=N1 | COC(=O)c1cc[nH]n1 | -126 | -128 | >99 |
| O=C(O)CC=NC=[N+]([O-])O | O=C(O)CC=NC[N+](=O)[O-] | -32 | -35 | >99 |
| O=C(O)C=CNC[N+](=O)[O-] | O=C(O)CC=NC[N+](=O)[O-] | 38 | 33 | <1 |
| O=[N+]([O-])CN=CC=C(O)O | O=C(O)CC=NC[N+](=O)[O-] | -33 | -38 | >99 |
| [O-][N+](O)=CN=CC=C(O)O | O=C(O)CC=NC[N+](=O)[O-] | -52 | -59 | >99 |